Geometry and vibrations of C1CC[C@H]2[C@H]3NCS[C@@]23CC1, C9H15NS (calculated, gas phase, Å, at the energy minimum)

Vibrational wavenumbers, cm⁻¹: 118, 144, 161, 228, 247, 286, 321, 358, 389, 450, 491, 530, 554, 602, 644, 729, 730, 768, 817, 835, 858, 887, 897, 911, 973, 984, 996, 1028, 1040, 1064, 1079, 1102, 1122, 1164, 1187, 1221, 1229, 1237, 1251, 1279, 1291, 1299, 1312, 1345, 1366, 1375, 1383, 1387, 1402, 1454, 1482, 1484, 1491, 1496, 1500, 1506, 1515, 3021, 3022, 3024, 3037, 3051, 3066, 3067, 3077, 3084, 3091, 3106, 3123, 3149, 3168, 3509
Zero-point energy: 607.7 kJ/mol
Entropy at 298.15 K (vibrations below 60 cm^-1 counted as 60): 396.7 J/(mol K)
Rotational constants (GHz): 1.631, 0.864, 0.793

26
C9H15NS
C -0.3969 -0.2535 2.2150
C 1.0107 -0.5787 1.6686
C 1.5845 0.3766 0.5922
C 0.4176 0.9946 -0.1322
C -0.0401 1.2416 -1.5508
N 0.6771 0.8054 -2.7178
C 1.1118 -0.5610 -2.5307
S -0.1224 -1.4294 -1.4768
C -0.6482 0.1155 -0.7205
C -1.9099 0.0244 0.0891
C -1.6046 -0.7404 1.3865
H -0.4758 -0.7502 3.1842
H -0.4935 0.8151 2.4261
H 0.9765 -1.5866 1.2527
H 1.7059 -0.6133 2.5093
H 2.2499 -0.1815 -0.0623
H 2.1833 1.1622 1.0555
H -0.0474 1.7500 0.4939
H -0.5895 2.1593 -1.7123
H 0.0293 0.8400 -3.4959
H 2.0729 -0.5785 -2.0269
H 1.1981 -1.0790 -3.4815
H -2.2403 1.0389 0.3275
H -2.7183 -0.4686 -0.4548
H -2.4915 -0.7107 2.0236
H -1.4392 -1.7926 1.1383